Deprotonation enthalpies, calculated (isolated molecules, 298.15 K, ±0.5 kcal/mol)

**COC(=O)C(O)C#N**

ion formed	atom	deprotonation enthalpy (kcal/mol)
COC(=O)[C-](O)C#N	C	341.2
COC(=O)C([O-])C#N	O	349.3

**CC(=O)NCCCCS**

ion formed	atom	deprotonation enthalpy (kcal/mol)
CC(=O)NCCCC[S-]	S	337.5
CC(=O)[N-]CCCCS	N	352.8
[CH2-]C(=O)NCCCCS	C	368.3

**NCc1nc2ccc(O)cc2[nH]1**

ion formed	atom	deprotonation enthalpy (kcal/mol)
NCc1nc2ccc(O)cc2[n-]1	N	340.1
NCc1nc2ccc([O-])cc2[nH]1	O	348.7

**COc1cc(NCO)c([N+](=O)[O-])cc1C(=O)OCC(C)=O**

ion formed	atom	deprotonation enthalpy (kcal/mol)
COc1cc([N-]CO)c([N+](=O)[O-])cc1C(=O)OCC(C)=O	N	340.0
COc1cc(NC[O-])c([N+](=O)[O-])cc1C(=O)OCC(C)=O	O	347.8
[CH2-]C(=O)COC(=O)c1cc([N+](=O)[O-])c(NCO)cc1OC	C	356.3
COc1cc(NCO)c([N+](=O)[O-])cc1C(=O)O[CH-]C(C)=O	C	358.1

**OC(S)c1ccc(F)cc1**

ion formed	atom	deprotonation enthalpy (kcal/mol)
OC([S-])c1ccc(F)cc1	S	338.3

**COC(=O)CC(=O)NCCF**

ion formed	atom	deprotonation enthalpy (kcal/mol)
COC(=O)[CH-]C(=O)NCCF	C	341.7
COC(=O)CC(=O)[N-]CCF	N	350.8

**OCC1NCCC1(C=Nc1ccc(Cl)[nH]1)C(F)(F)F**

ion formed	atom	deprotonation enthalpy (kcal/mol)
OCC1NCCC1(C=Nc1ccc(Cl)[n-]1)C(F)(F)F	N	331.4

**CS(=O)(=O)N(N)C(=O)O**

ion formed	atom	deprotonation enthalpy (kcal/mol)
CS(=O)(=O)N(N)C(=O)[O-]	O	325.9
[CH2-]S(=O)(=O)N(N)C(=O)O	C	347.3

**O=C(O)C1NC1c1ccco1**

ion formed	atom	deprotonation enthalpy (kcal/mol)
O=C([O-])C1NC1c1ccco1	O	334.2
O=C(O)[C-]1NC1c1ccco1	C	373.4

**CC(=O)Nc1cccc(CCN)c1**

ion formed	atom	deprotonation enthalpy (kcal/mol)
CC(=O)[N-]c1cccc(CCN)c1	N	346.5
[CH2-]C(=O)Nc1cccc(CCN)c1	C	366.1
CC(=O)Nc1cccc(CC[NH-])c1	N	387.8